Geometry and vibrations of C#C[C@@H](O)[C@@H](O)CC(C)C, C8H14O2, computed (isolated molecules, Å, at the energy minimum)

Frequencies (harmonic, cm-1): 28, 73, 96, 118, 153, 212, 229, 248, 267, 305, 335, 376, 391, 413, 432, 469, 542, 588, 657, 666, 736, 834, 846, 862, 932, 971, 976, 990, 1054, 1083, 1124, 1136, 1179, 1205, 1235, 1266, 1279, 1315, 1355, 1362, 1386, 1408, 1409, 1424, 1431, 1434, 1483, 1495, 1502, 1512, 1520, 2165, 3010, 3025, 3027, 3041, 3058, 3081, 3094, 3097, 3103, 3110, 3118, 3458, 3782, 3786
Zero-point energy: 5.660 eV
Entropy at 298.15 K (vibrations below 60 cm^-1 counted as 60): 447.1 J/(mol K)
Rotational constants (GHz): 2.168, 0.738, 0.629

24
C8H14O2
C -0.1494 0.4532 0.1122
C -0.0004 0.8738 -2.3780
H -0.5790 1.0151 -3.2906
H -2.6634 1.4499 -0.2436
C -1.9840 1.6578 -1.0705
H 0.5647 1.7909 -2.1966
H -0.6924 -1.3812 4.2981
H -1.4174 -0.3808 -1.3881
H -0.4181 -2.0695 0.5806
H -1.5191 2.6284 -0.8857
C 1.6540 -0.7356 1.4581
H -0.8556 0.3131 0.9362
H 0.7087 0.0676 -2.5597
H 2.1799 0.2078 1.6038
O 0.2681 -1.9485 -0.0843
C 0.7464 -0.9657 2.5953
H 1.5991 -0.5618 -0.6460
H 2.2040 -2.5166 1.0186
C -0.9206 0.5744 -1.2011
C 0.8621 -0.6766 0.1480
H 0.3742 1.3955 0.3076
C -0.0312 -1.1916 3.4890
O 2.6440 -1.7392 1.3794
H -2.5745 1.7396 -1.9827